Calculated tautomeric equilibria (gas phase, 298.15 K, ±0.016 eV)

tautomer A: tautomer B; ΔH (A to B) (eV); ΔG (A to B) (eV); B at equilibrium (%)
C=C(O)NN1CCCO1: CC(=O)NN1CCCO1; -0.937; -0.961; >99
CC(O)=NN1CCCO1: CC(=O)NN1CCCO1; -0.201; -0.218; >99
OC(O)=CS: O=C(O)CS; -0.804; -0.833; >99
OC(O)C=S: O=C(O)CS; -1.201; -1.219; >99
CN(CS)C(O)=CBr: CN(CS)C(=O)CBr; -1.138; -1.150; >99